# Geometry and vibrations (computed, gas phase, Å, at the energy minimum)

## CC(=O)[C@H](F)CS(C)(=O)=O, C5H9FO3S

19
CC(=O)[C@H](F)CS(C)(=O)=O C5H9FO3S
C 0.772 0.152 -1.023
H -2.715 -1.533 1.130
S -0.435 -1.219 1.069
F -0.487 0.465 -1.520
H -1.982 -2.447 -0.214
C 0.730 -1.168 -0.283
C 0.531 2.548 -0.052
O -0.116 -2.379 1.845
H 1.697 -1.341 0.189
O -0.454 0.081 1.675
C 1.332 1.291 -0.167
C -2.003 -1.495 0.308
H 1.080 3.265 0.550
H -0.428 2.319 0.409
H -2.228 -0.672 -0.362
H 0.334 2.955 -1.043
O 2.426 1.126 0.320
H 0.505 -2.001 -0.948
H 1.439 0.051 -1.882

Frequencies (harmonic, cm-1): 53, 80, 107, 152, 155, 194, 214, 255, 263, 331, 351, 430, 469, 485, 504, 533, 651, 711, 739, 812, 874, 972, 980, 988, 1023, 1050, 1108, 1170, 1207, 1252, 1302, 1349, 1359, 1363, 1382, 1400, 1437, 1462, 1468, 1469, 1483, 1787, 3055, 3066, 3066, 3080, 3134, 3142, 3168, 3176, 3191
Zero-point energy: 379.5 kJ/mol
Entropy at 298.15 K (vibrations below 60 cm^-1 counted as 60): 433.8 J/(mol K)
Rotational constants (GHz): 1.903, 0.874, 0.790

## C=C[C@H](S/C=C\c1ccco1)C(F)(F)F, C10H9F3OS

24
C=C[C@H](S/C=C\c1ccco1)C(F)(F)F C10H9F3OS
S -0.221 0.495 0.619
C -2.498 -0.502 -1.435
H 4.309 1.393 0.428
C -0.065 -1.416 -1.341
H 1.471 -0.149 2.203
F 0.169 2.824 2.499
H 2.109 2.443 0.652
H -2.514 0.267 -0.684
H 0.523 -2.145 -1.880
H -3.536 -2.499 -3.836
H 1.588 -0.905 -0.152
C 3.506 0.897 0.952
C 0.641 1.646 2.918
F -0.340 1.031 3.579
O -1.799 -2.148 -2.776
H 3.711 -0.078 1.374
C 0.542 -0.729 -0.359
C 1.165 0.803 1.768
C -1.432 -1.289 -1.775
C 2.310 1.469 1.079
H -4.578 -0.503 -2.290
C -3.580 -0.902 -2.275
C -3.100 -1.896 -3.061
F 1.619 1.894 3.793

Frequencies (harmonic, cm-1): 12, 31, 53, 64, 67, 88, 148, 191, 202, 213, 264, 272, 357, 384, 416, 466, 545, 568, 587, 604, 614, 633, 698, 724, 725, 751, 804, 807, 843, 880, 897, 900, 934, 951, 959, 978, 1015, 1044, 1115, 1147, 1153, 1171, 1200, 1224, 1232, 1238, 1282, 1286, 1322, 1363, 1383, 1423, 1464, 1530, 1608, 1648, 1689, 3086, 3147, 3181, 3182, 3199, 3244, 3262, 3274, 3292
Zero-point energy: 448.8 kJ/mol
Entropy at 298.15 K (vibrations below 60 cm^-1 counted as 60): 514.7 J/(mol K)
Rotational constants (GHz): 1.208, 0.239, 0.211

## COc1ccc(/C=C/[C@H]2C[C@@H]2C=O)cc1, C13H14O2

29
COc1ccc(/C=C/[C@H]2C[C@@H]2C=O)cc1 C13H14O2
H 0.086 1.430 -1.539
H 0.880 -2.828 2.858
H 2.936 -3.550 3.529
C -2.316 2.572 -2.491
C -0.719 1.443 -0.811
H -1.533 0.658 0.936
H 3.888 -4.751 2.630
C 0.326 -0.380 0.559
C 1.071 -2.196 2.005
H 3.350 -1.615 -0.422
H 1.699 0.099 -1.038
C 0.138 -1.222 1.651
H -1.817 1.992 -3.254
C 2.442 -1.495 0.151
H 2.119 -4.719 2.463
H -2.119 4.536 -1.522
H -4.240 2.215 -3.485
C 3.014 -4.109 2.596
O 3.209 -3.243 1.495
O -4.447 3.422 -1.893
C -1.801 2.407 -1.055
C 2.230 -2.334 1.250
C -3.772 2.749 -2.641
H -0.537 3.847 -2.154
C 1.506 -0.538 -0.185
C -1.542 3.668 -1.802
C -0.702 0.612 0.239
H -0.762 -1.122 2.244
H -2.586 2.454 -0.312

Frequencies (harmonic, cm-1): 17, 40, 54, 82, 103, 106, 178, 193, 210, 238, 269, 299, 315, 354, 412, 436, 463, 489, 534, 575, 649, 693, 727, 764, 794, 819, 832, 833, 859, 869, 917, 935, 947, 973, 984, 1028, 1031, 1045, 1081, 1083, 1109, 1128, 1129, 1182, 1183, 1197, 1214, 1216, 1242, 1275, 1295, 1330, 1335, 1344, 1371, 1419, 1436, 1457, 1480, 1485, 1506, 1518, 1555, 1624, 1661, 1705, 1757, 2948, 3022, 3091, 3138, 3144, 3145, 3159, 3173, 3174, 3186, 3189, 3207, 3220, 3246
Zero-point energy: 624.6 kJ/mol
Entropy at 298.15 K (vibrations below 60 cm^-1 counted as 60): 504.6 J/(mol K)
Rotational constants (GHz): 2.574, 0.177, 0.171

## C=CO[C@H](/C=C/c1ccc(C)cc1)SC, C13H16OS

31
C=CO[C@H](/C=C/c1ccc(C)cc1)SC C13H16OS
S -3.629 -0.707 -0.821
H -2.666 1.108 -2.067
C -0.183 0.334 0.326
H -3.105 -0.513 1.456
C 3.950 -0.733 -0.146
C 2.947 -1.687 -0.342
O -2.687 1.344 0.671
C -2.644 -0.061 0.573
H 5.729 -1.697 0.572
C 3.563 0.561 0.189
H 6.027 -0.217 -0.336
H -0.372 1.400 0.370
C 2.220 0.890 0.333
H -5.136 0.266 1.467
H -1.090 -1.572 0.435
C -4.943 1.322 1.563
H -3.270 -0.207 -3.091
C -3.811 1.913 1.184
C -1.222 -0.498 0.450
C 1.608 -1.362 -0.198
H 5.571 -1.698 -1.179
H 3.223 -2.696 -0.620
H -3.673 2.981 1.261
H -5.723 1.946 1.969
H 4.319 1.321 0.336
H 0.858 -2.121 -0.377
C -2.713 0.029 -2.188
C 1.218 -0.064 0.154
H -1.710 -0.382 -2.258
H 1.941 1.903 0.594
C 5.399 -1.104 -0.282

Frequencies (harmonic, cm-1): 22, 24, 39, 54, 62, 85, 111, 134, 156, 174, 201, 231, 240, 273, 341, 353, 402, 413, 455, 491, 516, 591, 651, 670, 695, 704, 725, 752, 786, 821, 840, 848, 864, 871, 952, 962, 980, 984, 985, 994, 999, 1002, 1009, 1039, 1064, 1109, 1132, 1202, 1225, 1231, 1243, 1264, 1296, 1327, 1334, 1351, 1353, 1355, 1370, 1418, 1442, 1448, 1471, 1491, 1495, 1502, 1554, 1616, 1662, 1681, 1705, 3034, 3038, 3053, 3104, 3126, 3148, 3152, 3168, 3169, 3173, 3178, 3182, 3186, 3190, 3210, 3276
Zero-point energy: 671.3 kJ/mol
Entropy at 298.15 K (vibrations below 60 cm^-1 counted as 60): 548.0 J/(mol K)
Rotational constants (GHz): 1.367, 0.208, 0.192

## C=C(C)CC(N)=O, C5H9NO

16
C=C(C)CC(N)=O C5H9NO
H -0.566 -0.901 -1.684
C 1.720 -0.246 -0.289
H -0.716 -1.607 1.787
H -1.357 2.672 0.184
H 1.981 -0.787 -1.199
H -1.655 -1.034 -0.302
C -1.161 0.948 -0.879
H 2.511 -0.395 0.442
O -1.503 1.396 -1.956
C -0.777 -0.514 -0.688
H 1.093 -1.391 2.104
H 1.680 0.813 -0.553
C 0.395 -0.715 0.232
N -1.134 1.696 0.253
C 0.249 -1.261 1.441
H -0.760 1.325 1.106

Frequencies (harmonic, cm-1): 43, 81, 165, 193, 247, 369, 377, 433, 502, 537, 590, 679, 722, 858, 892, 923, 941, 1000, 1047, 1069, 1108, 1199, 1290, 1334, 1373, 1419, 1450, 1472, 1491, 1502, 1620, 1704, 1769, 3032, 3058, 3093, 3117, 3132, 3141, 3230, 3601, 3740
Zero-point energy: 356.2 kJ/mol
Entropy at 298.15 K (vibrations below 60 cm^-1 counted as 60): 370.0 J/(mol K)
Rotational constants (GHz): 4.588, 1.734, 1.612